**Bond dissociation enthalpy by substituent (computed, gas phase, 298.15 K, from a machine-learned potential, ±0.5 kcal/mol)**

substituent: molecule, product, bond dissociation enthalpy (kcal/mol)
- phenyl: CC(=O)c1cccc(CCc2ccccc2)c1, [CH2]c1cccc(C(C)=O)c1 + [CH2]c1ccccc1, 67.6
- methylthio: CSCCc1cccc(C(C)=O)c1, [CH2]SC + [CH2]c1cccc(C(C)=O)c1, 70.5
- formyl: CC(=O)c1cccc(CCC=O)c1, [CH2]c1cccc(C(C)=O)c1 + [CH2]C=O, 71.4
- mercapto: CC(=O)c1cccc(CCS)c1, [CH2]c1cccc(C(C)=O)c1 + [CH2]S, 72.3
- acetamido: CC(=O)NCCc1cccc(C(C)=O)c1, [CH2]NC(C)=O + [CH2]c1cccc(C(C)=O)c1, 73.1
- methoxycarbonyl: COC(=O)CCc1cccc(C(C)=O)c1, [CH2]C(=O)OC + [CH2]c1cccc(C(C)=O)c1, 75.2
- cyclopropyl: CC(=O)c1cccc(CCC2CC2)c1, [CH2]c1cccc(C(C)=O)c1 + [CH2]C1CC1, 75.2
- hydroxy: CC(=O)c1cccc(CCO)c1, [CH2]c1cccc(C(C)=O)c1 + [CH2]O, 75.7
- carbamoyl: CC(=O)c1cccc(CCC(N)=O)c1, [CH2]c1cccc(C(C)=O)c1 + [CH2]C(N)=O, 75.9
- chloro: CC(=O)c1cccc(CCCl)c1, [CH2]c1cccc(C(C)=O)c1 + [CH2]Cl, 76.8
- methyl: CCCc1cccc(C(C)=O)c1, [CH2]C + [CH2]c1cccc(C(C)=O)c1, 77.2
- ethyl: CCCCc1cccc(C(C)=O)c1, [CH2]CC + [CH2]c1cccc(C(C)=O)c1, 77.6
- tert-butyl: CC(=O)c1cccc(CCC(C)(C)C)c1, [CH2]c1cccc(C(C)=O)c1 + [CH2]C(C)(C)C, 77.6
- isopropyl: CC(=O)c1cccc(CCC(C)C)c1, [CH2]c1cccc(C(C)=O)c1 + [CH2]C(C)C, 77.7
- H: CCc1cccc(C(C)=O)c1, [CH3] + [CH2]c1cccc(C(C)=O)c1, 77.8
- bromo: CC(=O)c1cccc(CCBr)c1, [CH2]c1cccc(C(C)=O)c1 + [CH2]Br, 78.0
- acetoxy: CC(=O)OCCc1cccc(C(C)=O)c1, [CH2]OC(C)=O + [CH2]c1cccc(C(C)=O)c1, 78.4
- hydroxymethyl: CC(=O)c1cccc(CCCO)c1, [CH2]c1cccc(C(C)=O)c1 + [CH2]CO, 78.6
- fluoro: CC(=O)c1cccc(CCF)c1, [CH2]c1cccc(C(C)=O)c1 + [CH2]F, 80.0
- methylsulfonyl: CC(=O)c1cccc(CCS(C)(=O)=O)c1, [CH2]c1cccc(C(C)=O)c1 + [CH2]S(C)(=O)=O, 82.0

- 4-chlorophenyl: O=C(O)Cc1ccc(Cl)cc1, O=[C]O + [CH2]c1ccc(Cl)cc1, 79.1
- 4-methoxyphenyl: COc1ccc(CC(=O)O)cc1, [CH2]c1ccc(OC)cc1 + O=[C]O, 79.3
- 4-fluorophenyl: O=C(O)Cc1ccc(F)cc1, O=[C]O + [CH2]c1ccc(F)cc1, 79.6
- formyl: O=CCC(=O)O, [CH2]C=O + O=[C]O, 83.5
- dimethylamino: CN(C)CC(=O)O, [CH2]N(C)C + O=[C]O, 84.1
- mercapto: O=C(O)CS, O=[C]O + [CH2]S, 84.3
- acetyl: CC(=O)CC(=O)O, [CH2]C(C)=O + O=[C]O, 85.4
- acetamido: CC(=O)NCC(=O)O, [CH2]NC(C)=O + O=[C]O, 86.4
- methoxycarbonyl: COC(=O)CC(=O)O, [CH2]C(=O)OC + O=[C]O, 86.8
- cyclopropyl: O=C(O)CC1CC1 (carboxymethylcyclopropane), O=[C]O + [CH2]C1CC1, 89.8
- silyl: O=C(O)C[SiH3], O=[C]O + [CH2][SiH3], 90.7
- trifluoromethyl: O=C(O)CC(F)(F)F, O=[C]O + [CH2]C(F)(F)F, 91.4
- chloromethyl: O=C(O)CCCl, O=[C]O + [CH2]CCl, 91.9
- tert-butyl: CC(C)(C)CC(=O)O, [CH2]C(C)(C)C + O=[C]O, 92.9
- methyl: CCC(=O)O (propionic acid), [CH2]C + O=[C]O, 92.9
- allyl: C=CCCC(=O)O, [CH2]CC=C + O=[C]O, 93.3
- isopropyl: CC(C)CC(=O)O, [CH2]C(C)C + O=[C]O, 93.4
- methoxymethyl: COCCC(=O)O, [CH2]COC + O=[C]O, 93.5
- dihydroxyboryl: O=C(O)CB(O)O, O=[C]O + [CH2]B(O)O, 93.5
- propargyl: C#CCCC(=O)O, C#CC[CH2] + O=[C]O, 93.7

- 4-methylphenyl: Cc1ccc(C(C=O)c2ccccc2)cc1, Cc1ccc([C](C=O)c2ccccc2)cc1 + [H], 77.6
- isopropenyl: C=C(C)C(C=O)c1ccccc1, C=C(C)[C](C=O)c1ccccc1 + [H], 78.4
- H: O=CCc1ccccc1, O=C[CH]c1ccccc1 + [H], 82.6
- aminomethyl: NCC(C=O)c1ccccc1, NC[C](C=O)c1ccccc1 + [H], 83.9
- trifluoromethyl: O=CC(c1ccccc1)C(F)(F)F, O=C[C](c1ccccc1)C(F)(F)F + [H], 86.0
- tert-butyl: CC(C)(C)C(C=O)c1ccccc1, CC(C)(C)[C](C=O)c1ccccc1 + [H], 87.7